## Conformers of NCCCCOC(F)(F)F (calculated, gas phase, atoms numbered as in the SMILES, hydrogens last, ±0.4 kJ/mol)

conformer: shape | relative energy (kJ/mol)
1: H11-N1-C2-C3 64°; N1-C2-C3-C4 53°; C2-C3-C4-C5 53°; C3-C4-C5-O6 58°; C4-C5-O6-C7 -177° | 0.0
2: H11-N1-C2-C3 70°; N1-C2-C3-C4 63°; C2-C3-C4-C5 -176°; C3-C4-C5-O6 -63°; C4-C5-O6-C7 177° | 0.9
3: H11-N1-C2-C3 75°; N1-C2-C3-C4 -63°; C2-C3-C4-C5 -178°; C3-C4-C5-O6 64°; C4-C5-O6-C7 -179° | 3.2
4: H11-N1-C2-C3 -177°; N1-C2-C3-C4 -68°; C2-C3-C4-C5 72°; C3-C4-C5-O6 60°; C4-C5-O6-C7 -176° | 3.5
5: H11-N1-C2-C3 80°; N1-C2-C3-C4 -57°; C2-C3-C4-C5 -61°; C3-C4-C5-O6 78°; C4-C5-O6-C7 -176° | 3.6